Conformers of CC(C)(C)c1cccc(/C=C\OC(F)(F)F)c1 (computed, isolated molecules, atoms numbered as in the SMILES, hydrogens last, machine-learned potential, ±0.1 kcal/mol)

conformer: shape | ΔE (kcal/mol)
1: C1-C2-C5-C6 1°; C8-C9-C10-C11 177°; C10-C11-O12-C13 -171°; C11-O12-C13-F14 61° | 0.00
2: C1-C2-C5-C6 -58°; C8-C9-C10-C11 -178°; C10-C11-O12-C13 177°; C11-O12-C13-F14 -60° | 0.00
3: C1-C2-C5-C6 -61°; C8-C9-C10-C11 5°; C10-C11-O12-C13 172°; C11-O12-C13-F14 180° | 0.21
4: C1-C2-C5-C6 0°; C8-C9-C10-C11 0°; C10-C11-O12-C13 -178°; C11-O12-C13-F14 -60° | 0.21
5: C1-C2-C5-C6 -119°; C8-C9-C10-C11 -2°; C10-C11-O12-C13 -173°; C11-O12-C13-F14 61° | 0.24